Bond lengths and angles (computed, gas phase, atoms numbered as in the SMILES, hydrogens last)

**CC(=O)[C@H]1CC[C@H](C(=O)[C@@H]2CCC[C@H]2C(C)=O)C1**

bond	length (Å)
C1-C2	1.508
C2=O3	1.212
C2-C4	1.514
C4-C5	1.538
C5-C6	1.529
C6-C7	1.538
C7-C8	1.512
C8=O9	1.215
C8-C10	1.516
C10-C11	1.554
C11-C12	1.541
C12-C13	1.527
C13-C14	1.532
C14-C15	1.510
C15-C16	1.506
C15=O17	1.214
C7-C18	1.525
C18-C4	1.559
C14-C10	1.529
C1-H19	1.085
C1-H20	1.090
C1-H21	1.091
C4-H22	1.090
C5-H23	1.091
C5-H24	1.087
C6-H25	1.090
C6-H26	1.091
C7-H27	1.092
C10-H28	1.090
C11-H29	1.089
C11-H30	1.089
C12-H31	1.088
C12-H32	1.090
C13-H33	1.094
C13-H34	1.089
C14-H35	1.097
C16-H36	1.090
C16-H37	1.085
C16-H38	1.091
C18-H39	1.087
C18-H40	1.092

angle	value (degrees)
C1-C2-O3	121.7
C1-C2-C4	115.8
O3-C2-C4	122.5
C2-C4-C5	113.4
C2-C4-C18	108.7
C5-C4-C18	106.0
C4-C5-C6	105.2
C5-C6-C7	103.0
C6-C7-C8	109.4
C6-C7-C18	103.0
C8-C7-C18	112.2
C7-C8-O9	122.6
C7-C8-C10	117.0
O9-C8-C10	120.4

**CC(=O)[C@H]1CC[C@H](C(=O)c2nnno2)CS1**

bond	length (Å)
C1-C2	1.505
C2=O3	1.209
C2-C4	1.526
C4-C5	1.517
C5-C6	1.523
C6-C7	1.524
C7-C8	1.510
C8=O9	1.206
C8-C10	1.503
C10:N11	1.297
N11:N12	1.379
N12:N13	1.250
N13:O14	1.415
C7-C15	1.535
C15-S16	1.802
S16-C4	1.820
O14:C10	1.322
C1-H17	1.089
C1-H18	1.091
C1-H19	1.085
C4-H20	1.096
C5-H21	1.091
C5-H22	1.091
C6-H23	1.093
C6-H24	1.090
C7-H25	1.093
C15-H26	1.089
C15-H27	1.092

angle	value (degrees)
C1-C2-O3	122.3
C1-C2-C4	117.2
O3-C2-C4	120.5
C2-C4-C5	112.5
C2-C4-S16	107.9
C5-C4-S16	111.8
C4-C5-C6	112.5
C5-C6-C7	112.7
C6-C7-C8	110.3
C6-C7-C15	111.7
C8-C7-C15	108.4
C7-C8-O9	125.0
C7-C8-C10	116.0
O9-C8-C10	118.9

**CC(=O)[C@H]1CC[C@@](C)(CN)CSC1**

bond	length (Å)
C1-C2	1.507
C2=O3	1.212
C2-C4	1.522
C4-C5	1.540
C5-C6	1.537
C6-C7	1.540
C7-C8	1.527
C7-C9	1.535
C9-N10	1.463
C7-C11	1.530
C11-S12	1.808
S12-C13	1.805
C13-C4	1.522
C1-H14	1.085
C1-H15	1.090
C1-H16	1.091
C4-H17	1.094
C5-H18	1.091
C5-H19	1.093
C6-H20	1.095
C6-H21	1.093
C8-H22	1.092
C8-H23	1.090
C8-H24	1.091
C9-H25	1.092
C9-H26	1.097
N10-H27	1.011
N10-H28	1.012
C11-H29	1.090
C11-H30	1.092
C13-H31	1.089
C13-H32	1.090

angle	value (degrees)
C1-C2-O3	121.7
C1-C2-C4	116.6
O3-C2-C4	121.6
C2-C4-C5	107.2
C2-C4-C13	109.7
C5-C4-C13	114.0
C4-C5-C6	114.4
C5-C6-C7	118.3
C6-C7-C8	107.8
C6-C7-C9	111.2
C6-C7-C11	112.8
C8-C7-C9	107.2
C8-C7-C11	109.6
C9-C7-C11	108.1

**CC(=O)[C@H]1CC[C@H](C)[C@@H]2CCCC[C@@]2(O)C1**

bond	length (Å)
C1-C2	1.508
C2=O3	1.213
C2-C4	1.521
C4-C5	1.543
C5-C6	1.527
C6-C7	1.533
C7-C8	1.532
C7-C9	1.544
C9-C10	1.533
C10-C11	1.521
C11-C12	1.521
C12-C13	1.522
C13-C14	1.537
C14-O15	1.434
C14-C16	1.529
C16-C4	1.523
C14-C9	1.547
C1-H17	1.086
C1-H18	1.092
C1-H19	1.089
C4-H20	1.091
C5-H21	1.088
C5-H22	1.093
C6-H23	1.093
C6-H24	1.092
C7-H25	1.096
C8-H26	1.089
C8-H27	1.091
C8-H28	1.088
C9-H29	1.098
C10-H30	1.095
C10-H31	1.093
C11-H32	1.091
C11-H33	1.094
C12-H34	1.096
C12-H35	1.091
C13-H36	1.094
C13-H37	1.091
O15-H38	0.960
C16-H39	1.090
C16-H40	1.093

angle	value (degrees)
C1-C2-O3	121.4
C1-C2-C4	116.1
O3-C2-C4	122.4
C2-C4-C5	107.3
C2-C4-C16	109.5
C5-C4-C16	115.4
C4-C5-C6	114.2
C5-C6-C7	114.6
C6-C7-C8	110.6
C6-C7-C9	115.2
C8-C7-C9	114.3
C7-C9-C10	109.9
C7-C9-C14	118.0
C10-C9-C14	111.3